Geometry, calculated (isolated molecules, Å, at the energy minimum):

CN(C)CN(C)/C=C\C=O, C7H14N2O:

24
CN(C)CN(C)/C=C\C=O C7H14N2O
C 2.6895 0.8951 -1.2931
N 1.3058 0.5881 -0.9772
C -2.2099 -0.3287 1.7229
H -1.2824 -1.2490 -1.1567
C -0.5558 -1.6772 -0.4633
H 0.8786 2.4943 -0.1356
H 2.7361 1.4068 -2.2521
H 1.4935 0.4611 1.1354
N -0.0850 -0.6996 0.4909
H 3.1605 1.5412 -0.5366
H 1.9518 -0.9745 0.1974
H -2.9608 -1.7218 0.1942
H 0.5527 2.3123 -1.8718
H 3.2651 -0.0262 -1.3663
H 0.2930 -2.0323 -1.0405
H -0.5263 1.5619 -0.6943
C -3.2275 -1.1473 1.0915
H -1.0154 -2.5162 0.0584
C -0.8943 -0.1399 1.4215
O -4.3716 -1.2064 1.5122
C 1.2310 -0.1567 0.2635
C 0.5121 1.8037 -0.9110
H -0.3663 0.5753 2.0410
H -2.5745 0.2362 2.5699

Rotational constants (GHz): 3.369, 0.563, 0.542

CN(C)CN(C)/C=C/CCl, C7H15ClN2:

25
CN(C)CN(C)/C=C/CCl C7H15ClN2
C 0.9537 1.0733 -0.2419
H 3.3130 1.6195 0.7240
H 0.3253 -1.1461 -2.6206
H -3.7493 0.0957 -0.4282
H 0.3057 1.8913 0.1113
C 0.6703 -0.0759 1.8488
Cl -3.8919 -2.0702 0.4901
H -0.0307 -0.7726 1.3949
N 1.6217 0.4007 0.8597
H 1.8481 -0.6425 -1.8627
H 1.7337 1.5077 -0.8706
H 0.8048 -1.8154 -1.0491
H -1.6389 -1.8017 -1.6434
N 0.1439 0.1934 -1.0385
C -2.0121 -0.9240 -1.1352
C 2.5888 1.2945 1.4696
C -1.1951 0.0802 -0.7682
H 3.1211 0.7691 2.2600
H -4.0901 -1.1456 -1.6467
H -1.6046 0.9230 -0.2220
H 2.1180 2.1878 1.9092
H 1.2069 -0.5958 2.6402
C 0.8139 -0.9173 -1.6735
C -3.4529 -0.8769 -0.8100
H 0.0965 0.7480 2.3026

Rotational constants (GHz): 2.014, 0.469, 0.415